# Effects of one substituent, computed (gas phase, 298.15 K, machine-learned potential, ±0.02 eV)

## Bond dissociation enthalpy

substituent: molecule | product | bond dissociation enthalpy (eV)
H: CCCCSC | C[CH]CCSC + [H] | 4.280
benzyl: CSCCCCCc1ccccc1 | CSCC[CH]CCc1ccccc1 + [H] | 4.223
carboxy: CSCCCCC(=O)O | CSCC[CH]CC(=O)O + [H] | 4.316
phenyl: CSCCCCc1ccccc1 | CSCC[CH]Cc1ccccc1 + [H] | 4.263
amino: CSCCCCN | CSCC[CH]CN + [H] | 4.299
nitro: CSCCCC[N+](=O)[O-] | CSCC[CH]C[N+](=O)[O-] + [H] | 4.316
chloro: CSCCCCCl | CSCC[CH]CCl + [H] | 4.258
trifluoromethyl: CSCCCCC(F)(F)F | CSCC[CH]CC(F)(F)F + [H] | 4.323

acetyl: CC(=O)CN(C)C(=O)CCc1ccccc1 | [CH2]N(CC(C)=O)C(=O)CCc1ccccc1 + [H] | 4.013
methylsulfonyl: CN(CS(C)(=O)=O)C(=O)CCc1ccccc1 | [CH2]N(CS(C)(=O)=O)C(=O)CCc1ccccc1 + [H] | 4.101
acetamido: CC(=O)NCN(C)C(=O)CCc1ccccc1 | [CH2]N(CNC(C)=O)C(=O)CCc1ccccc1 + [H] | 4.042
hydroxymethyl: CN(CCO)C(=O)CCc1ccccc1 | [CH2]N(CCO)C(=O)CCc1ccccc1 + [H] | 4.018
cyano: CN(CC#N)C(=O)CCc1ccccc1 | [CH2]N(CC#N)C(=O)CCc1ccccc1 + [H] | 4.073
vinyl: C=CCN(C)C(=O)CCc1ccccc1 | [CH2]N(CC=C)C(=O)CCc1ccccc1 + [H] | 4.042
carboxy: CN(CC(=O)O)C(=O)CCc1ccccc1 | [CH2]N(CC(=O)O)C(=O)CCc1ccccc1 + [H] | 4.107
methyl: CCN(C)C(=O)CCc1ccccc1 | [CH2]N(CC)C(=O)CCc1ccccc1 + [H] | 4.009

## Proton affinity

substituent: molecule | product | proton affinity (eV)
nitro: O=C(O)CNC[N+](=O)[O-] | O=C(O)C[NH2+]C[N+](=O)[O-] | 8.726
methylsulfonyl: CS(=O)(=O)CNCC(=O)O | CS(=O)(=O)C[NH2+]CC(=O)O | 9.154
carbamoyl: NC(=O)CNCC(=O)O | NC(=O)C[NH2+]CC(=O)O | 9.642
hydroxymethyl: O=C(O)CNCCO | O=C(O)C[NH2+]CCO | 9.731
tert-butyl: CC(C)(C)CNCC(=O)O | CC(C)(C)C[NH2+]CC(=O)O | 9.780
acetoxy: CC(=O)OCNCC(=O)O | CC(=O)OC[NH2+]CC(=O)O | 9.460
carboxy: O=C(O)CNCC(=O)O | O=C(O)C[NH2+]CC(=O)O | 9.480
methyl: CCNCC(=O)O | CC[NH2+]CC(=O)O | 9.653